Isomers (calculated, gas phase, 298.15 K, from a machine-learned potential, ±0.2 kcal/mol)

C8H14F3N:

| isomer | ΔH relative to the lowest isomer listed (kcal/mol) |
| --- | --- |
| CC[C@@H]1CCC[C@@H](C(F)(F)F)N1 | 2.8 |
| CC[C@@H]1CCC[C@H](C(F)(F)F)N1 | 0.0 |

C9H16O4S:

| isomer | ΔH relative to the lowest isomer listed (kcal/mol) |
| --- | --- |
| CC(C)(C)[C@@H]1C(=O)OC[C@@H]1S(C)(=O)=O | 5.2 |
| CC(C)(C)[C@@H]1C(=O)OC[C@H]1S(C)(=O)=O | 0.0 |

C7H12NO3P:

| isomer | ΔH relative to the lowest isomer listed (kcal/mol) |
| --- | --- |
| C=C[C@@H](O/C=C/P(C)C)[N+](=O)[O-] | 0.0 |
| C=C[C@@H](O/C=C\P(C)C)[N+](=O)[O-] | 1.7 |

C8H11N3O2S:

| isomer | ΔH relative to the lowest isomer listed (kcal/mol) |
| --- | --- |
| O/N=C/[C@@H]1CC[C@@H](Oc2ncsn2)C1 | 0.1 |
| O/N=C\[C@@H]1CC[C@@H](Oc2ncsn2)C1 | 0.9 |
| O/N=C/[C@@H]1CC[C@H](Oc2ncsn2)C1 | 0.0 |
| O/N=C\[C@@H]1CC[C@H](Oc2ncsn2)C1 | 0.8 |